Bridge cut from gold, Au36, computed

Root-mean-square spreads of the atoms along three axes (Å): as cut 6.6 × 2.9 × 0.9, relaxed 4.0 × 2.0 × 1.6

Energy released: 24.2 eV, error not measured

As cut (Å):
Au -10.13 0.01 2.05
Au -10.10 -0.02 6.07
Au -8.07 -2.04 1.99
Au -8.09 -2.01 6.11
Au -8.03 -0.02 -0.01
Au -8.07 -0.02 4.04
Au -8.07 -0.04 8.09
Au -6.05 -2.05 8.08
Au -6.07 -0.03 2.05
Au -6.08 -0.04 6.04
Au -6.07 -0.00 10.11
Au -4.07 0.00 8.07
Au -2.02 -2.03 8.10
Au -2.01 -0.03 6.07
Au -2.05 -0.01 10.11
Au 0.00 -2.02 2.01
Au 0.01 -2.03 6.03
Au -0.02 0.01 4.04
Au -0.03 -0.03 8.07
Au 2.06 -2.04 8.06
Au 2.03 -0.00 2.03
Au 2.03 -0.01 6.08
Au 2.05 -0.01 10.13
Au 4.05 -0.01 8.09
Au 6.05 -2.01 8.11
Au 6.07 -0.01 6.05
Au 6.07 -0.01 10.11
Au 8.11 -1.99 2.02
Au 8.09 -2.00 6.07
Au 8.11 -0.02 -0.02
Au 8.09 -0.02 4.00
Au 8.12 0.01 8.07
Au 10.14 -2.04 4.07
Au 10.08 -2.02 8.11
Au 10.12 -0.04 2.03
Au 10.11 0.01 6.03

Relaxed (Å):
Au -6.68 -1.91 2.51
Au -6.13 -0.79 4.87
Au -4.43 -2.76 3.77
Au -5.20 -2.85 6.42
Au -4.56 -0.29 2.58
Au -4.00 0.94 4.89
Au -5.01 -0.20 7.20
Au -3.18 -2.17 8.10
Au -2.25 -1.04 3.77
Au -2.61 -3.17 5.63
Au -3.67 0.12 9.49
Au -2.85 1.47 7.28
Au -0.65 -2.81 7.43
Au -1.39 1.33 4.98
Au -1.17 -0.35 8.60
Au 2.29 -1.78 3.98
Au -0.22 -2.67 4.60
Au 0.26 -0.10 3.36
Au -0.20 1.92 7.40
Au 1.87 -2.98 6.42
Au 2.80 0.77 3.10
Au 1.35 1.89 5.11
Au 1.35 -1.28 8.66
Au 2.39 1.15 7.56
Au 3.87 -2.07 8.00
Au 0.43 -0.52 6.19
Au 3.50 -0.02 9.75
Au 4.75 -1.16 3.23
Au 4.36 -2.76 5.44
Au 5.37 1.56 3.09
Au 4.01 1.72 5.44
Au 5.03 0.46 7.61
Au 6.88 -2.39 4.47
Au 6.41 -1.86 7.08
Au 7.32 -0.29 2.83
Au 6.31 0.23 5.30